Calculated positions (Å), a relaxed molecule. Atoms in no particular order

atom x y z
H1 -0.730 1.390 3.496
H2 1.834 -1.172 0.305
O3 0.796 -0.641 -1.410
F4 -1.479 0.036 -2.891
H5 1.058 -2.519 -0.561
C6 -0.244 0.290 0.520
O7 -1.246 -1.450 -0.655
H8 1.009 1.131 3.350
H9 0.278 2.600 2.701
H10 -1.981 1.094 -1.258
C11 -0.075 0.861 1.567
C12 -0.427 -0.321 -0.806
C13 1.581 -1.571 -0.679
H14 2.487 -1.720 -1.256
H15 -0.388 1.476 -1.995
C16 0.131 1.532 2.847
H17 -1.514 -1.705 -1.545
C18 -1.090 0.690 -1.732

Bonds of each atom but hydrogen, with their lengths:
O3: C12 1.401, C13 1.420
F4: C18 1.386
C6: C11 1.204, C12 1.471
O7: C12 1.403, H17 0.964
C11: C6 1.204, C16 1.460
C12: O3 1.401, C6 1.471, O7 1.403, C18 1.523
C13: H2 1.092, O3 1.420, H5 1.089, H14 1.084
C16: H1 1.088, H8 1.088, H9 1.088, C11 1.460
C18: F4 1.386, H10 1.087, C12 1.523, H15 1.086

Triple bond: C6#C11

SMILES: CC#C[C@@](O)(CF)OC

Atoms in the order of the SMILES: C16, C11, C6, C12, O7, C18, F4, O3, C13